Calculated bonds broken and formed (isolated molecules, 298.15 K, bond dissociation enthalpies in kJ/mol, machine-learned potential, ±2 kJ/mol)

ClC1COC(Cc2ccccc2)C1 + F → FC1COC(Cc2ccccc2)C1 + Cl; broken C-Cl in ClC1COC(Cc2ccccc2)C1 349, F-H in F 570; formed C-F in FC1COC(Cc2ccccc2)C1 473, Cl-H in Cl 431; ΔH 919 - 904 = 15 kJ/mol

CC(C)C1CCC(=O)C(O)C1 + ClCl → Cl + CC(C)C1CCC(=O)C(O)C1Cl; broken H-C in CC(C)C1CCC(=O)C(O)C1 415, Cl-Cl in ClCl 242; formed H-Cl in Cl 431, C-Cl in CC(C)C1CCC(=O)C(O)C1Cl 352; ΔH 657 - 783 = -126 kJ/mol

C#Cc1ccc(NC(C)=O)nn1 + ClCl → CC(=O)Nc1ccc(Cl)nn1 + C#CCl; broken C-C in C#Cc1ccc(NC(C)=O)nn1 566, Cl-Cl in ClCl 242; formed C-Cl in CC(=O)Nc1ccc(Cl)nn1 391, C-Cl in C#CCl 459; ΔH 808 - 850 = -42 kJ/mol

N#CCNC(=O)c1cccc([N+](=O)[O-])c1 + C → Cc1cccc([N+](=O)[O-])c1 + N#CCNC=O; broken C-C in N#CCNC(=O)c1cccc([N+](=O)[O-])c1 427, C-H in C 438; formed C-C in Cc1cccc([N+](=O)[O-])c1 437, C-H in N#CCNC=O 398; ΔH 865 - 835 = 30 kJ/mol

CCc1ccc2ccc(F)cc2n1 + S → CCS + Fc1ccc2cccnc2c1; broken C-C in CCc1ccc2ccc(F)cc2n1 411, S-H in S 380; formed C-S in CCS 311, C-H in Fc1ccc2cccnc2c1 445; ΔH 791 - 756 = 35 kJ/mol

NC(Cc1ccccc1)Cc1ccco1 + ClCl → NC(Cl)Cc1ccco1 + ClCc1ccccc1; broken C-C in NC(Cc1ccccc1)Cc1ccco1 303, Cl-Cl in ClCl 242; formed C-Cl in NC(Cl)Cc1ccco1 345, C-Cl in ClCc1ccccc1 300; ΔH 545 - 645 = -100 kJ/mol

COCC(N)CS(C)(=O)=O + Cl → COCC(N)Cl + CS(C)(=O)=O; broken C-C in COCC(N)CS(C)(=O)=O 361, Cl-H in Cl 431; formed C-Cl in COCC(N)Cl 341, C-H in CS(C)(=O)=O 438; ΔH 792 - 779 = 13 kJ/mol